**Bond dissociation enthalpies of N=C(COc1ccccc1)OCCN (computed, isolated molecules, 298.15 K, ±2 kJ/mol)**

| bond | radicals formed | bond dissociation enthalpy (kJ/mol) |
| --- | --- | --- |
| C-O | [CH2]C(=N)OCCN + [O]c1ccccc1 | 251 |
| C-C | [CH2]OC(=N)COc1ccccc1 + [CH2]N | 347 |
| C-O | N=C([O])COc1ccccc1 + [CH2]CN | 355 |
| C-N | [CH2]COC(=N)COc1ccccc1 + [NH2] | 364 |
| C-H | N=C([CH]Oc1ccccc1)OCCN + [H] | 375 |
| C-C | N=[C]OCCN + [CH2]Oc1ccccc1 | 382 |
| C-H | N=C(COc1ccccc1)OC[CH]N + [H] | 382 |
| C-H | N=C(COc1ccccc1)O[CH]CN + [H] | 415 |
| C-O | N=[C]COc1ccccc1 + NCC[O] | 419 |
| N-H | [NH]CCOC(=N)COc1ccccc1 + [H] | 422 |
| C-O | N=C(C[O])OCCN + [c]1ccccc1 | 424 |
| N-H | [N]=C(COc1ccccc1)OCCN + [H] | 425 |
| C-H | N=C(COc1c[c]ccc1)OCCN + [H] | 471 |
| C-H | N=C(COc1[c]cccc1)OCCN + [H] | 475 |
| C-H | N=C(COc1cc[c]cc1)OCCN + [H] | 476 |